Calculated electron affinities of radicals (gas phase, 298.15 K, from a machine-learned potential, ±2 kJ/mol)

| radical | anion | electron affinity (kJ/mol) |
| --- | --- | --- |
| [O]C(=O)NOc1ccccc1 | O=C([O-])NOc1ccccc1 | 387.9 |
| O=C(O)[N]Oc1ccccc1 | O=C(O)[N-]Oc1ccccc1 | 261.2 |
| COC(=O)[C]1CCCC1C(=O)N=[N+]=[N-] | COC(=O)[C-]1CCCC1C(=O)N=[N+]=[N-] | 180.8 |
| COC(=O)C1CCC[C]1C(=O)N=[N+]=[N-] | COC(=O)C1CCC[C-]1C(=O)N=[N+]=[N-] | 212.0 |
| [C]#CCNCC | [C-]#CCNCC | 289.6 |
| C#CC[N]CC | C#CC[N-]CC | 101.7 |